Computed reaction enthalpies from bond strengths (isolated molecules, 298.15 K, bond dissociation enthalpies in kJ/mol, machine-learned potential, ±2 kJ/mol)

N#CCCOC=CC(F)F + F (hydrogen fluoride) → N#CCCF + OC=CC(F)F: ΔH 16.6 kJ/mol
  broken: C-O in N#CCCOC=CC(F)F 283.3, F-H in F (hydrogen fluoride) 570.3
  formed: C-F in N#CCCF 470.3, O-H in OC=CC(F)F 366.7